**Computed isomers (isolated molecules, 298.15 K)**

C14H16O3 (±3 kJ/mol)

isomer,relative enthalpy (kJ/mol)
C=C(C)CC(=O)C(=O)Cc1ccc(OC)cc1,199
C=C(C)CC(=O)OC(=O)Cc1ccc(C)cc1,69
C=CCCC(=O)C(=O)Cc1ccc(OC)cc1,210
O[C@@H](Cc1ccccc1)[C@@H](O)Cc1ccco1,143
C=C(CO/C=C\Cc1ccccc1)OC(C)=O,208
CC#C[C@@H](Cc1ccc(OC)cc1)OC(C)=O,248
C=C[C@@H](CC(=O)O)OC/C=C/c1ccccc1,177
Cc1ccc([C@@H]2CC[C@@H](CC(=O)O)C2=O)cc1,0

C10H10N4O (±3 kJ/mol)

isomer,relative enthalpy (kJ/mol)
CC(=O)c1nnn(Cc2ccccc2)n1,199
ONc1nnccc1Nc1ccccc1,315
Nc1nc2c(O)nncc2c2c1CCC2,72
O=C(Nc1ccccn1)Nc1ccc[nH]1,0
NCc1ccc(/C=N/c2nnco2)cc1,199
C[C@@H](C(N)=O)c1ccc2ncnnc2c1,106

C16H15NO (±3 kJ/mol)

isomer,relative enthalpy (kJ/mol)
c1ccc2cc(CCCc3ccno3)ccc2c1,165
Cc1ccc2ccc3cc(CCO)ccc3c2n1,0
C(#C[C@@H]1CCCCc2ncccc21)c1ccco1,282

C4H10O2SSi (±0.8 kJ/mol)

isomer,relative enthalpy (kJ/mol)
C/C([SiH3])=C/S(C)(=O)=O,0
C/C([SiH3])=C\S(C)(=O)=O,9